Calculated electron affinities of radicals (isolated molecules, 298.15 K, from a machine-learned potential, ±2 kJ/mol)

radical,anion,electron affinity (kJ/mol)
[O]c1cccnc1Oc1ccccc1,[O-]c1cccnc1Oc1ccccc1,255.4
[O]CCN=CCC(F)(F)F,[O-]CCN=CCC(F)(F)F,229.5
CN(CC(F)(F)F)C(=O)[CH]Cl,CN(CC(F)(F)F)C(=O)[CH-]Cl,201.4